# Tautomers, computed (gas phase, 298.15 K, ±2 kJ/mol)

tautomer A: tautomer B, ΔH (A to B) (kJ/mol), ΔG (A to B) (kJ/mol)
OC(O)=CC=C(C(F)F)C1CC1: O=C(O)CC=C(C(F)F)C1CC1, -78, -77